# Calculated conformers (isolated molecules, atoms numbered as in the SMILES, hydrogens last, ±0.1 kcal/mol)

## CS[C@]1(C)CC[C@@H](C(=O)Nc2ccccc2Sc2ncon2)C1

| conformer | shape | relative energy (kcal/mol) |
| --- | --- | --- |
| 1 | C1-S2-C3-C4 70°; C6-C7-C8-O9 80°; C7-C8-N10-C11 176°; C8-N10-C11-C12 -2°; C15-C16-S17-C18 103° | 0.00 |
| 2 | C1-S2-C3-C4 -66°; C6-C7-C8-O9 -138°; C7-C8-N10-C11 178°; C8-N10-C11-C12 11°; C15-C16-S17-C18 -111° | 0.23 |
| 3 | C1-S2-C3-C4 -66°; C6-C7-C8-O9 51°; C7-C8-N10-C11 179°; C8-N10-C11-C12 13°; C15-C16-S17-C18 -114° | 0.25 |
| 4 | C1-S2-C3-C4 70°; C6-C7-C8-O9 -135°; C7-C8-N10-C11 174°; C8-N10-C11-C12 14°; C15-C16-S17-C18 -105° | 0.27 |
| 5 | C1-S2-C3-C4 65°; C6-C7-C8-O9 -139°; C7-C8-N10-C11 171°; C8-N10-C11-C12 14°; C15-C16-S17-C18 -101° | 0.70 |

## CCC[C@]1(Br)CCNC[C@H]1NN

| conformer | shape | relative energy (kcal/mol) |
| --- | --- | --- |
| 1 | C1-C2-C3-C4 -67°; C2-C3-C4-Br5 81°; C9-C10-N11-N12 67°; C10-N11-N12-H29 91°; C3 on C4 axial; Br5 on C4 equatorial; N11 on C10 axial | 0.00 |
| 2 | C1-C2-C3-C4 172°; C2-C3-C4-Br5 -64°; C9-C10-N11-N12 -91°; C10-N11-N12-H29 -91°; C3 on C4 equatorial; Br5 on C4 axial; N11 on C10 equatorial | 0.26 |
| 3 | C1-C2-C3-C4 170°; C2-C3-C4-Br5 -62°; C9-C10-N11-N12 -84°; C10-N11-N12-H29 -30°; C3 on C4 equatorial; Br5 on C4 axial; N11 on C10 equatorial | 0.44 |
| 4 | C1-C2-C3-C4 95°; C2-C3-C4-Br5 68°; C9-C10-N11-N12 -76°; C10-N11-N12-H29 -91°; C3 on C4 equatorial; Br5 on C4 axial; N11 on C10 equatorial | 1.01 |
| 5 | C1-C2-C3-C4 -68°; C2-C3-C4-Br5 79°; C9-C10-N11-N12 -148°; C10-N11-N12-H29 87°; C3 on C4 equatorial; Br5 on C4 axial; N11 on C10 equatorial | 1.12 |

## CNc1cc([C@H](C)n2ccc(OC(F)(F)F)c2)c[nH]1

| conformer | shape | relative energy (kcal/mol) |
| --- | --- | --- |
| 1 | C1-N2-C3-C4 1°; C4-C5-C6-C7 179°; C5-C6-N8-C9 -145°; C10-C11-O12-C13 89°; C11-O12-C13-F14 -179° | 0.00 |
| 2 | C1-N2-C3-C4 0°; C4-C5-C6-C7 -179°; C5-C6-N8-C9 -143°; C10-C11-O12-C13 -96°; C11-O12-C13-F14 -63° | 0.08 |
| 3 | C1-N2-C3-C4 0°; C4-C5-C6-C7 -179°; C5-C6-N8-C9 45°; C10-C11-O12-C13 -84°; C11-O12-C13-F14 -61° | 0.26 |
| 4 | C1-N2-C3-C4 -88°; C4-C5-C6-C7 -180°; C5-C6-N8-C9 44°; C10-C11-O12-C13 -84°; C11-O12-C13-F14 -61° | 1.03 |
| 5 | C1-N2-C3-C4 93°; C4-C5-C6-C7 -178°; C5-C6-N8-C9 45°; C10-C11-O12-C13 -83°; C11-O12-C13-F14 -61° | 1.13 |

## C/[N+]([O-])=C\S

| conformer | shape | relative energy (kcal/mol) |
| --- | --- | --- |
| 1 | N2-C4-S5-H10 -120° | 0.00 |
| 2 | N2-C4-S5-H10 179° | 0.96 |

## FC(F)c1cccc(Cc2cccs2)c1

| conformer | shape | relative energy (kcal/mol) |
| --- | --- | --- |
| 1 | F1-C2-C4-C5 150°; C7-C8-C9-C10 125°; C8-C9-C10-C11 118° | 0.00 |
| 2 | F1-C2-C4-C5 -25°; C7-C8-C9-C10 -67°; C8-C9-C10-C11 124° | 0.13 |
| 3 | F1-C2-C4-C5 -28°; C7-C8-C9-C10 53°; C8-C9-C10-C11 -109° | 0.21 |
| 4 | F1-C2-C4-C5 -146°; C7-C8-C9-C10 67°; C8-C9-C10-C11 -124° | 0.25 |
| 5 | F1-C2-C4-C5 -146°; C7-C8-C9-C10 -81°; C8-C9-C10-C11 -4° | 0.25 |

## C=C/C=C\C(=C)CCO

| conformer | shape | relative energy (kcal/mol) |
| --- | --- | --- |
| 1 | C1-C2-C3-C4 179°; C3-C4-C5-C6 177°; C4-C5-C7-C8 -74°; C5-C7-C8-O9 -65°; C7-C8-O9-H21 53° | 0.00 |
| 2 | C1-C2-C3-C4 176°; C3-C4-C5-C6 -46°; C4-C5-C7-C8 -71°; C5-C7-C8-O9 179°; C7-C8-O9-H21 -66° | 1.02 |
| 3 | C1-C2-C3-C4 176°; C3-C4-C5-C6 -53°; C4-C5-C7-C8 -65°; C5-C7-C8-O9 -58°; C7-C8-O9-H21 -56° | 1.03 |
| 4 | C1-C2-C3-C4 175°; C3-C4-C5-C6 -47°; C4-C5-C7-C8 -169°; C5-C7-C8-O9 66°; C7-C8-O9-H21 -52° | 1.09 |